Reaction enthalpies from bond strengths, calculated (isolated molecules, 298.15 K, bond dissociation enthalpies in kJ/mol, ±2 kJ/mol)

CC(=O)C1CC(=O)N(S)C1 + hydrogen fluoride (F) -> CC(=O)F + O=C1CCCN1S; broken C-C in CC(=O)C1CC(=O)N(S)C1 337.2, F-H in hydrogen fluoride (F) 570.3; formed C-F in CC(=O)F 509.2, C-H in O=C1CCCN1S 411.7; ΔH 907.5 - 920.9 = -13.4 kJ/mol